# Geometry, computed (gas phase, Å, at the energy minimum)

34
C13H14N6S
N -2.600 -1.122 4.555
C 2.262 0.924 -2.067
H 3.022 0.390 -4.019
C -1.703 -1.813 3.870
S 3.778 1.056 -1.195
N -0.168 -1.106 0.156
H -2.421 1.364 0.611
C -2.308 2.183 -1.880
H -3.332 -1.540 6.526
C 4.997 0.766 -2.482
H 4.924 1.513 -3.269
N -1.905 -2.888 5.795
C -0.138 1.070 -2.000
H 4.904 -0.234 -2.899
H -0.052 -1.170 -0.839
H -1.071 0.602 -3.882
C -1.607 -0.553 1.985
H 5.963 0.857 -1.993
C -0.133 0.713 -3.352
H -3.236 2.430 -1.384
H 1.129 1.427 -0.303
N -1.287 -2.863 4.596
C -2.683 -1.820 5.716
H -0.103 -1.973 0.663
H -2.123 2.618 -2.852
C -1.663 0.845 0.039
C 2.147 0.587 -3.417
H -0.609 -3.558 4.342
C -1.406 1.372 -1.295
H -2.322 0.132 2.434
C 1.088 1.166 -1.353
C -1.128 -0.253 0.642
N 0.975 0.478 -4.050
N -1.191 -1.600 2.601
SMILES: C=C(/C=C(N)/C=N/c1ncn[nH]1)c1cncc(SC)c1

34
C13H14N6S
H 0.176 4.205 -0.817
N -2.992 -4.032 1.108
C -0.061 -0.854 2.623
N -2.340 -3.506 2.165
H -1.480 -0.554 0.359
H 0.076 2.012 -4.291
S 0.879 -0.587 -3.541
H -2.735 -3.565 -0.918
N 0.119 3.201 -2.616
C 1.171 -1.834 -2.278
C 0.840 2.175 -0.563
C 0.743 0.876 -2.583
H 2.045 4.202 0.700
C 0.849 1.176 1.780
H 0.378 -1.835 -1.532
C -1.462 -2.566 1.775
H 1.378 0.104 -0.671
C 1.759 3.393 1.357
H -2.522 -3.819 3.102
C 0.372 3.258 -1.303
C 1.028 0.961 -1.228
H 1.166 -2.786 -2.804
C -2.444 -3.380 0.101
C 1.139 2.295 0.885
H -1.162 1.088 0.132
N -1.203 0.323 0.784
H 1.483 1.092 2.653
H 2.141 -1.700 -1.805
N -1.494 -2.470 0.449
C -0.141 0.244 1.652
N -0.641 -1.996 2.720
H 1.995 3.488 2.408
C 0.301 2.039 -3.232
H 0.638 -0.644 3.429
SMILES: C=C(/C=C(N)/C=N\c1ncn[nH]1)c1cncc(SC)c1

34
C13H14N6S
C 0.879 -0.434 2.441
C -2.173 1.293 -0.178
H 2.544 -0.216 -3.771
C 1.622 0.132 -3.326
H -6.012 0.330 -1.173
S -3.855 0.023 -2.010
C -1.157 0.050 -1.951
H 1.061 1.541 0.099
H 0.023 -2.274 -0.132
H 3.954 -1.948 0.411
C -5.038 0.645 -0.810
N 3.008 -2.141 0.703
C 2.315 -0.763 -1.155
H 0.932 0.679 -3.953
H 3.346 -0.753 -1.493
N 1.328 1.336 3.683
H -0.244 1.352 2.322
N -0.981 1.657 0.312
C 0.109 1.238 -0.321
C 2.184 0.354 3.872
H -3.033 1.643 0.374
C 0.660 -1.655 0.496
N 0.477 0.801 2.774
C 2.052 -1.430 -0.010
H -5.015 1.731 -0.755
N 1.959 -0.767 3.129
H -1.223 -0.603 -2.812
N 0.134 -1.233 1.577
H 2.898 -2.056 1.708
C 1.352 -0.092 -2.028
H -4.865 0.210 0.171
H 2.999 0.440 4.569
C -2.318 0.506 -1.319
C 0.082 0.406 -1.444
SMILES: C=C(/C=C(N)\C=N/c1ncn[nH]1)c1cncc(SC)c1